Bond dissociation enthalpy by substituent, calculated (isolated molecules, 298.15 K, ±2 kJ/mol)

{"substituent": "dimethylamino", "molecule": "CN(C)c1cccc(OCCl)c1", "product": "CN(C)c1[c]ccc(OCCl)c1 + [H]", "bond_dissociation_enthalpy_kj_per_mol": 469.3}
{"substituent": "tert-butyl", "molecule": "CC(C)(C)c1cccc(OCCl)c1", "product": "CC(C)(C)c1[c]ccc(OCCl)c1 + [H]", "bond_dissociation_enthalpy_kj_per_mol": 469.9}
{"substituent": "acetyl", "molecule": "CC(=O)c1cccc(OCCl)c1", "product": "CC(=O)c1[c]ccc(OCCl)c1 + [H]", "bond_dissociation_enthalpy_kj_per_mol": 472.4}
{"substituent": "methylthio", "molecule": "CSc1cccc(OCCl)c1", "product": "CSc1[c]ccc(OCCl)c1 + [H]", "bond_dissociation_enthalpy_kj_per_mol": 474.7}
{"substituent": "methyl", "molecule": "Cc1cccc(OCCl)c1", "product": "Cc1[c]ccc(OCCl)c1 + [H]", "bond_dissociation_enthalpy_kj_per_mol": 475.1}
{"substituent": "ethyl", "molecule": "CCc1cccc(OCCl)c1", "product": "CCc1[c]ccc(OCCl)c1 + [H]", "bond_dissociation_enthalpy_kj_per_mol": 475.1}
{"substituent": "phenyl", "molecule": "ClCOc1cccc(-c2ccccc2)c1", "product": "ClCOc1cc[c]c(-c2ccccc2)c1 + [H]", "bond_dissociation_enthalpy_kj_per_mol": 475.2}
{"substituent": "hydroxy", "molecule": "Oc1cccc(OCCl)c1", "product": "Oc1[c]ccc(OCCl)c1 + [H]", "bond_dissociation_enthalpy_kj_per_mol": 478.4}
{"substituent": "methoxycarbonyl", "molecule": "COC(=O)c1cccc(OCCl)c1", "product": "COC(=O)c1[c]ccc(OCCl)c1 + [H]", "bond_dissociation_enthalpy_kj_per_mol": 479.8}
{"substituent": "bromo", "molecule": "ClCOc1cccc(Br)c1", "product": "ClCOc1cc[c]c(Br)c1 + [H]", "bond_dissociation_enthalpy_kj_per_mol": 481.3}
{"substituent": "acetoxy", "molecule": "CC(=O)Oc1cccc(OCCl)c1", "product": "CC(=O)Oc1[c]ccc(OCCl)c1 + [H]", "bond_dissociation_enthalpy_kj_per_mol": 481.7}
{"substituent": "nitro", "molecule": "O=[N+]([O-])c1cccc(OCCl)c1", "product": "O=[N+]([O-])c1[c]ccc(OCCl)c1 + [H]", "bond_dissociation_enthalpy_kj_per_mol": 487.3}

{"substituent": "vinyl", "molecule": "C=CC(C)(N)C#N", "product": "C=C[C](C)C#N + [NH2]", "bond_dissociation_enthalpy_kj_per_mol": 275.1}
{"substituent": "ethynyl", "molecule": "C#CC(C)(N)C#N", "product": "C#C[C](C)C#N + [NH2]", "bond_dissociation_enthalpy_kj_per_mol": 281.8}
{"substituent": "amino", "molecule": "CC(N)(N)C#N", "product": "C[C](N)C#N + [NH2]", "bond_dissociation_enthalpy_kj_per_mol": 302.8}
{"substituent": "acetamido", "molecule": "CC(=O)NC(C)(N)C#N", "product": "C[C](C#N)NC(C)=O + [NH2]", "bond_dissociation_enthalpy_kj_per_mol": 312.3}
{"substituent": "isopropyl", "molecule": "CC(C)C(C)(N)C#N", "product": "C[C](C#N)C(C)C + [NH2]", "bond_dissociation_enthalpy_kj_per_mol": 323.0}
{"substituent": "methyl", "molecule": "CC(C)(N)C#N", "product": "C[C](C)C#N + [NH2]", "bond_dissociation_enthalpy_kj_per_mol": 324.2}
{"substituent": "2-hydroxyethyl", "molecule": "CC(N)(C#N)CCO", "product": "C[C](C#N)CCO + [NH2]", "bond_dissociation_enthalpy_kj_per_mol": 327.1}
{"substituent": "carboxymethyl", "molecule": "CC(N)(C#N)CC(=O)O", "product": "C[C](C#N)CC(=O)O + [NH2]", "bond_dissociation_enthalpy_kj_per_mol": 330.8}
{"substituent": "methoxymethyl", "molecule": "COCC(C)(N)C#N", "product": "COC[C](C)C#N + [NH2]", "bond_dissociation_enthalpy_kj_per_mol": 331.1}
{"substituent": "methylsulfonyl", "molecule": "CC(N)(C#N)S(C)(=O)=O", "product": "C[C](C#N)S(C)(=O)=O + [NH2]", "bond_dissociation_enthalpy_kj_per_mol": 337.2}
{"substituent": "acetoxy", "molecule": "CC(=O)OC(C)(N)C#N", "product": "C[C](C#N)OC(C)=O + [NH2]", "bond_dissociation_enthalpy_kj_per_mol": 350.3}
{"substituent": "fluoro", "molecule": "CC(N)(F)C#N", "product": "C[C](F)C#N + [NH2]", "bond_dissociation_enthalpy_kj_per_mol": 359.4}

{"substituent": "tert-butyl", "molecule": "C#CCC(O)CC(C)(C)C", "product": "C#CC[CH]CC(C)(C)C + [OH]", "bond_dissociation_enthalpy_kj_per_mol": 402.3}
{"substituent": "trifluoromethyl", "molecule": "C#CCC(O)CC(F)(F)F", "product": "C#CC[CH]CC(F)(F)F + [OH]", "bond_dissociation_enthalpy_kj_per_mol": 404.3}
{"substituent": "isopropyl", "molecule": "C#CCC(O)CC(C)C", "product": "C#CC[CH]CC(C)C + [OH]", "bond_dissociation_enthalpy_kj_per_mol": 408.9}
{"substituent": "peroxycarboxy", "molecule": "C#CCC(O)CC(=O)OO", "product": "C#CC[CH]CC(=O)OO + [OH]", "bond_dissociation_enthalpy_kj_per_mol": 409.9}
{"substituent": "benzyl", "molecule": "C#CCC(O)CCc1ccccc1", "product": "C#CC[CH]CCc1ccccc1 + [OH]", "bond_dissociation_enthalpy_kj_per_mol": 410.1}
{"substituent": "acetoxy", "molecule": "C#CCC(O)COC(C)=O", "product": "C#CC[CH]COC(C)=O + [OH]", "bond_dissociation_enthalpy_kj_per_mol": 410.3}
{"substituent": "hydroxy", "molecule": "C#CCC(O)CO", "product": "C#CC[CH]CO + [OH]", "bond_dissociation_enthalpy_kj_per_mol": 414.0}
{"substituent": "aminomethyl", "molecule": "C#CCC(O)CCN", "product": "C#CC[CH]CCN + [OH]", "bond_dissociation_enthalpy_kj_per_mol": 414.2}
{"substituent": "carboxy", "molecule": "C#CCC(O)CC(=O)O", "product": "C#CC[CH]CC(=O)O + [OH]", "bond_dissociation_enthalpy_kj_per_mol": 415.0}
{"substituent": "nitroamino", "molecule": "C#CCC(O)CN[N+](=O)[O-]", "product": "C#CC[CH]CN[N+](=O)[O-] + [OH]", "bond_dissociation_enthalpy_kj_per_mol": 415.9}
{"substituent": "amino", "molecule": "C#CCC(O)CN", "product": "C#CC[CH]CN + [OH]", "bond_dissociation_enthalpy_kj_per_mol": 416.7}
{"substituent": "acetamido", "molecule": "C#CCC(O)CNC(C)=O", "product": "C#CC[CH]CNC(C)=O + [OH]", "bond_dissociation_enthalpy_kj_per_mol": 417.8}